# Bond dissociation enthalpy by substituent (computed, gas phase, 298.15 K, machine-learned potential, ±3 kJ/mol)

substituent: molecule, product, bond dissociation enthalpy (kJ/mol)
- cyclopropyl: c1ccc(-c2ccc3nc(C4CC4)[nH]c3c2)cc1, [c]1cc(-c2ccccc2)cc2[nH]c(C3CC3)nc12 + [H], 478
- hydroxymethyl: OCc1nc2ccc(-c3ccccc3)cc2[nH]1, OCc1nc2[c]cc(-c3ccccc3)cc2[nH]1 + [H], 479
- vinyl: C=Cc1nc2ccc(-c3ccccc3)cc2[nH]1, C=Cc1nc2[c]cc(-c3ccccc3)cc2[nH]1 + [H], 479
- cyano: N#Cc1nc2ccc(-c3ccccc3)cc2[nH]1, N#Cc1nc2[c]cc(-c3ccccc3)cc2[nH]1 + [H], 481
- chloro: Clc1nc2ccc(-c3ccccc3)cc2[nH]1, Clc1nc2[c]cc(-c3ccccc3)cc2[nH]1 + [H], 480
- carboxy: O=C(O)c1nc2ccc(-c3ccccc3)cc2[nH]1, O=C(O)c1nc2[c]cc(-c3ccccc3)cc2[nH]1 + [H], 480
- isopropyl: CC(C)c1nc2ccc(-c3ccccc3)cc2[nH]1, CC(C)c1nc2[c]cc(-c3ccccc3)cc2[nH]1 + [H], 478
- dimethylamino: CN(C)c1nc2ccc(-c3ccccc3)cc2[nH]1, CN(C)c1nc2[c]cc(-c3ccccc3)cc2[nH]1 + [H], 478
- amino: Nc1nc2ccc(-c3ccccc3)cc2[nH]1, Nc1nc2[c]cc(-c3ccccc3)cc2[nH]1 + [H], 478
- nitro: O=[N+]([O-])c1nc2ccc(-c3ccccc3)cc2[nH]1, O=[N+]([O-])c1nc2[c]cc(-c3ccccc3)cc2[nH]1 + [H], 482
- methylthio: CSc1nc2ccc(-c3ccccc3)cc2[nH]1, CSc1nc2[c]cc(-c3ccccc3)cc2[nH]1 + [H], 479
- ethyl: CCc1nc2ccc(-c3ccccc3)cc2[nH]1, CCc1nc2[c]cc(-c3ccccc3)cc2[nH]1 + [H], 478
- bromo: Brc1nc2ccc(-c3ccccc3)cc2[nH]1, Brc1nc2[c]cc(-c3ccccc3)cc2[nH]1 + [H], 480
- acetyl: CC(=O)c1nc2ccc(-c3ccccc3)cc2[nH]1, CC(=O)c1nc2[c]cc(-c3ccccc3)cc2[nH]1 + [H], 480
- formyl: O=Cc1nc2ccc(-c3ccccc3)cc2[nH]1, O=Cc1nc2[c]cc(-c3ccccc3)cc2[nH]1 + [H], 480
- fluoro: Fc1nc2ccc(-c3ccccc3)cc2[nH]1, Fc1nc2[c]cc(-c3ccccc3)cc2[nH]1 + [H], 480
- carbamoyl: NC(=O)c1nc2ccc(-c3ccccc3)cc2[nH]1, NC(=O)c1nc2[c]cc(-c3ccccc3)cc2[nH]1 + [H], 479
- hydroxy: Oc1nc2ccc(-c3ccccc3)cc2[nH]1, Oc1nc2[c]cc(-c3ccccc3)cc2[nH]1 + [H], 479
- methyl: Cc1nc2ccc(-c3ccccc3)cc2[nH]1, Cc1nc2[c]cc(-c3ccccc3)cc2[nH]1 + [H], 479
- methoxy: COc1nc2ccc(-c3ccccc3)cc2[nH]1, COc1nc2[c]cc(-c3ccccc3)cc2[nH]1 + [H], 479
- aminomethyl: NCc1nc2ccc(-c3ccccc3)cc2[nH]1, NCc1nc2[c]cc(-c3ccccc3)cc2[nH]1 + [H], 478
- mercapto: Sc1nc2ccc(-c3ccccc3)cc2[nH]1, Sc1nc2[c]cc(-c3ccccc3)cc2[nH]1 + [H], 479
- H: c1ccc(-c2ccc3nc[nH]c3c2)cc1, [c]1cc(-c2ccccc2)cc2[nH]cnc12 + [H], 479
- ethynyl: C#Cc1nc2ccc(-c3ccccc3)cc2[nH]1, C#Cc1nc2[c]cc(-c3ccccc3)cc2[nH]1 + [H], 480

- acetoxy: CSc1cccc(C(=O)COC(C)=O)c1, CSc1cccc(C(=O)[CH]OC(C)=O)c1 + [H], 381
- benzyl: CSc1cccc(C(=O)CCc2ccccc2)c1, CSc1cccc(C(=O)[CH]Cc2ccccc2)c1 + [H], 385
- carboxy: CSc1cccc(C(=O)CC(=O)O)c1, CSc1cccc(C(=O)[CH]C(=O)O)c1 + [H], 382
- cyano: CSc1cccc(C(=O)CC#N)c1, CSc1cccc(C(=O)[CH]C#N)c1 + [H], 378
- mercapto: CSc1cccc(C(=O)CS)c1, CSc1cccc(C(=O)[CH]S)c1 + [H], 338
- acetamido: CSc1cccc(C(=O)CNC(C)=O)c1, CSc1cccc(C(=O)[CH]NC(C)=O)c1 + [H], 338
- hydroxy: CSc1cccc(C(=O)CO)c1, CSc1cccc(C(=O)[CH]O)c1 + [H], 337
- vinyl: C=CCC(=O)c1cccc(SC)c1, C=C[CH]C(=O)c1cccc(SC)c1 + [H], 337
- H: CSc1cccc(C(C)=O)c1, [CH2]C(=O)c1cccc(SC)c1 + [H], 404
- carbamoyl: CSc1cccc(C(=O)CC(N)=O)c1, CSc1cccc(C(=O)[CH]C(N)=O)c1 + [H], 384
- dimethylamino: CSc1cccc(C(=O)CN(C)C)c1, CSc1cccc(C(=O)[CH]N(C)C)c1 + [H], 324
- amino: CSc1cccc(C(=O)CN)c1, CSc1cccc(C(=O)[CH]N)c1 + [H], 316
- formyl: CSc1cccc(C(=O)CC=O)c1, CSc1cccc(C(=O)[CH]C=O)c1 + [H], 377
- methyl: CCC(=O)c1cccc(SC)c1, C[CH]C(=O)c1cccc(SC)c1 + [H], 383
- chloro: CSc1cccc(C(=O)CCl)c1, CSc1cccc(C(=O)[CH]Cl)c1 + [H], 377
- aminomethyl: CSc1cccc(C(=O)CCN)c1, CSc1cccc(C(=O)[CH]CN)c1 + [H], 395
- isopropyl: CSc1cccc(C(=O)CC(C)C)c1, CSc1cccc(C(=O)[CH]C(C)C)c1 + [H], 385
- methylsulfonyl: CSc1cccc(C(=O)CS(C)(=O)=O)c1, CSc1cccc(C(=O)[CH]S(C)(=O)=O)c1 + [H], 415
- methoxycarbonyl: COC(=O)CC(=O)c1cccc(SC)c1, COC(=O)[CH]C(=O)c1cccc(SC)c1 + [H], 402
- acetyl: CSc1cccc(C(=O)CC(C)=O)c1, CSc1cccc(C(=O)[CH]C(C)=O)c1 + [H], 388
- methylthio: CSCC(=O)c1cccc(SC)c1, CS[CH]C(=O)c1cccc(SC)c1 + [H], 359
- fluoro: CSc1cccc(C(=O)CF)c1, CSc1cccc(C(=O)[CH]F)c1 + [H], 380
- nitro: CSc1cccc(C(=O)C[N+](=O)[O-])c1, CSc1cccc(C(=O)[CH][N+](=O)[O-])c1 + [H], 407
- hydroxymethyl: CSc1cccc(C(=O)CCO)c1, CSc1cccc(C(=O)[CH]CO)c1 + [H], 393
- tert-butyl: CSc1cccc(C(=O)CC(C)(C)C)c1, CSc1cccc(C(=O)[CH]C(C)(C)C)c1 + [H], 387
- cyclopropyl: CSc1cccc(C(=O)CC2CC2)c1, CSc1cccc(C(=O)[CH]C2CC2)c1 + [H], 367
- phenyl: CSc1cccc(C(=O)Cc2ccccc2)c1, CSc1cccc(C(=O)[CH]c2ccccc2)c1 + [H], 352
- ethynyl: C#CCC(=O)c1cccc(SC)c1, C#C[CH]C(=O)c1cccc(SC)c1 + [H], 358
- methoxy: COCC(=O)c1cccc(SC)c1, CO[CH]C(=O)c1cccc(SC)c1 + [H], 351
- ethyl: CCCC(=O)c1cccc(SC)c1, CC[CH]C(=O)c1cccc(SC)c1 + [H], 385
- trifluoromethyl: CSc1cccc(C(=O)CC(F)(F)F)c1, CSc1cccc(C(=O)[CH]C(F)(F)F)c1 + [H], 411
- bromo: CSc1cccc(C(=O)CBr)c1, CSc1cccc(C(=O)[CH]Br)c1 + [H], 387

- methoxy: COc1cscc1OC, COc1[c]scc1OC + [H], 495
- ethyl: CCc1cscc1OC, CCc1cs[c]c1OC + [H], 495
- fluoro: COc1cscc1F, COc1[c]scc1F + [H], 496
- chloro: COc1cscc1Cl, COc1[c]scc1Cl + [H], 496
- methyl: COc1cscc1C, COc1[c]scc1C + [H], 495
- phenyl: COc1cscc1-c1ccccc1, COc1[c]scc1-c1ccccc1 + [H], 495
- acetoxy: COc1cscc1OC(C)=O, COc1[c]scc1OC(C)=O + [H], 496
- methylsulfonyl: COc1cscc1S(C)(=O)=O, COc1[c]scc1S(C)(=O)=O + [H], 497
- methylthio: COc1cscc1SC, COc1[c]scc1SC + [H], 493
- mercapto: COc1cscc1S, COc1[c]scc1S + [H], 496
- nitro: COc1cscc1[N+](=O)[O-], COc1[c]scc1[N+](=O)[O-] + [H], 497
- carbamoyl: COc1cscc1C(N)=O, COc1[c]scc1C(N)=O + [H], 495
- hydroxymethyl: COc1cscc1CO, COc1[c]scc1CO + [H], 496
- formyl: COc1cscc1C=O, COc1[c]scc1C=O + [H], 496
- aminomethyl: COc1cscc1CN, COc1[c]scc1CN + [H], 495
- dimethylamino: COc1cscc1N(C)C, COc1[c]scc1N(C)C + [H], 493
- tert-butyl: COc1cscc1C(C)(C)C, COc1[c]scc1C(C)(C)C + [H], 493
- trifluoromethyl: COc1cscc1C(F)(F)F, COc1[c]scc1C(F)(F)F + [H], 498
- methoxycarbonyl: COC(=O)c1cscc1OC, COC(=O)c1cs[c]c1OC + [H], 495
- acetyl: COc1cscc1C(C)=O, COc1[c]scc1C(C)=O + [H], 494
- ethynyl: C#Cc1cscc1OC, C#Cc1cs[c]c1OC + [H], 497
- acetamido: COc1cscc1NC(C)=O, COc1[c]scc1NC(C)=O + [H], 497
- hydroxy: COc1cscc1O, COc1[c]scc1O + [H], 496
- cyano: COc1cscc1C#N, COc1[c]scc1C#N + [H], 499
- bromo: COc1cscc1Br, COc1[c]scc1Br + [H], 496
- vinyl: C=Cc1cscc1OC, C=Cc1cs[c]c1OC + [H], 495
- benzyl: COc1cscc1Cc1ccccc1, COc1[c]scc1Cc1ccccc1 + [H], 494
- carboxy: COc1cscc1C(=O)O, COc1[c]scc1C(=O)O + [H], 497
- amino: COc1cscc1N, COc1[c]scc1N + [H], 496
- isopropyl: COc1cscc1C(C)C, COc1[c]scc1C(C)C + [H], 494
- cyclopropyl: COc1cscc1C1CC1, COc1[c]scc1C1CC1 + [H], 495
- H: COc1ccsc1, COc1[c]scc1 + [H], 496